**Bonds broken and formed, computed (isolated molecules, 298.15 K, bond dissociation enthalpies in kJ/mol, from a machine-learned potential, ±2 kJ/mol)**

NCc1ccc(Cl)cc1 + N (ammonia) → NN (hydrazine) + Cc1ccc(Cl)cc1; broken N-C in NCc1ccc(Cl)cc1 305.4, N-H in N (ammonia) 448.6; formed N-N in NN (hydrazine) 273.5, C-H in Cc1ccc(Cl)cc1 373.9; ΔH 754.0 - 647.4 = 106.6 kJ/mol